# Calculated bond strengths (isolated molecules, 298.15 K, ±2 kJ/mol)

## OCc1cc(Br)no1

bond,radicals formed,bond dissociation enthalpy (kJ/mol)
C-H,OCc1[c]c(Br)no1 + [H],514.1
C-C,[CH2]O + Brc1c[c]on1,444.3
O-H,[O]Cc1cc(Br)no1 + [H],442.2
C-H,O[CH]c1cc(Br)no1 + [H],348.6
C-Br,OCc1c[c]no1 + [Br],346.1
C-O,[OH] + [CH2]c1cc(Br)no1,332.3

## COc1ccc(CNC(=O)CCC(=O)O)cc1

bond,radicals formed,bond dissociation enthalpy (kJ/mol)
C-H,COc1c[c]c(CNC(=O)CCC(=O)O)cc1 + [H],471.6
C-H,COc1[c]cc(CNC(=O)CCC(=O)O)cc1 + [H],470.6
O-H,COc1ccc(CNC(=O)CCC([O])=O)cc1 + [H],467.2
C-O,COc1ccc(CNC(=O)CC[C]=O)cc1 + [OH],462.9
N-H,COc1ccc(C[N]C(=O)CCC(=O)O)cc1 + [H],455.3
C-O,C[O] + O=C(O)CCC(=O)NCc1cc[c]cc1,427.3
C-N,COc1ccc(C[NH])cc1 + O=[C]CCC(=O)O,419.0
C-C,COc1cc[c]cc1 + [CH2]NC(=O)CCC(=O)O,409.5
C-H,[CH2]Oc1ccc(CNC(=O)CCC(=O)O)cc1 + [H],408.8
C-C,[CH2]CC(=O)NCc1ccc(OC)cc1 + O=[C]O,400.4
C-H,COc1ccc(CNC(=O)[CH]CC(=O)O)cc1 + [H],398.1
C-H,COc1ccc(CNC(=O)C[CH]C(=O)O)cc1 + [H],393.7
C-C,COc1ccc(CN[C]=O)cc1 + [CH2]CC(=O)O,378.0
C-N,[CH2]c1ccc(OC)cc1 + [NH]C(=O)CCC(=O)O,357.0
C-C,[CH2]C(=O)NCc1ccc(OC)cc1 + [CH2]C(=O)O,357.0
C-H,COc1ccc([CH]NC(=O)CCC(=O)O)cc1 + [H],352.3
C-O,[CH3] + [O]c1ccc(CNC(=O)CCC(=O)O)cc1,269.8

## Fc1cccnc1-c1ccccc1

bond,radicals formed,bond dissociation enthalpy (kJ/mol)
C-F,[F] + [c]1cccnc1-c1ccccc1,513.3
C-H,Fc1[c]ccnc1-c1ccccc1 + [H],479.9
C-C,Fc1[c]nccc1 + [c]1ccccc1,475.4
C-H,Fc1c[c]cnc1-c1ccccc1 + [H],475.2
C-H,Fc1cccnc1-c1cc[c]cc1 + [H],472.0
C-H,Fc1cccnc1-c1c[c]ccc1 + [H],471.2
C-H,Fc1cccnc1-c1[c]cccc1 + [H],468.5
C-H,Fc1cc[c]nc1-c1ccccc1 + [H],451.2

## CC#CC1CC1[Si](C)(C)C

bond,radicals formed,bond dissociation enthalpy (kJ/mol)
C-C,[C]#CC + C[Si](C)(C)C1[CH]C1,555.2
C-C,[CH3] + [C]#CC1CC1[Si](C)(C)C,513.3
C-H,CC#CC1[CH]C1[Si](C)(C)C + [H],449.7
C-H,CC#CC1C[C]1[Si](C)(C)C + [H],426.9
C-H,[CH2][Si](C)(C)C1CC1C#CC + [H],424.2
C-Si,CC#CC1[CH]C1 + C[Si](C)C,420.4
C-H,CC#C[C]1CC1[Si](C)(C)C + [H],407.9
C-Si,CC#CC1CC1[Si](C)C + [CH3],387.0
C-H,[CH2]C#CC1CC1[Si](C)(C)C + [H],376.2

## C#Cc1cc2cccc(C)c2c(C(=O)NC2CCCCC2)n1

bond,radicals formed,bond dissociation enthalpy (kJ/mol)
C-C,[C]#C + Cc1cccc2c[c]nc(C(=O)NC3CCCCC3)c12,566.9
C-H,[C]#Cc1cc2cccc(C)c2c(C(=O)NC2CCCCC2)n1 + [H],548.0
C-H,C#Cc1[c]c2cccc(C)c2c(C(=O)NC2CCCCC2)n1 + [H],477.7
C-H,C#Cc1cc2[c]ccc(C)c2c(C(=O)NC2CCCCC2)n1 + [H],476.3
C-H,C#Cc1cc2c[c]cc(C)c2c(C(=O)NC2CCCCC2)n1 + [H],471.6
C-H,C#Cc1cc2cc[c]c(C)c2c(C(=O)NC2CCCCC2)n1 + [H],470.8
N-H,C#Cc1cc2cccc(C)c2c(C(=O)[N]C2CCCCC2)n1 + [H],454.3
C-H,C#Cc1cc2cccc(C)c2c(C(=O)NC2[CH]CCCC2)n1 + [H],415.7
C-N,C#Cc1cc2cccc(C)c2c(C([NH])=O)n1 + [CH]1CCCCC1,415.0
C-H,C#Cc1cc2cccc(C)c2c(C(=O)NC2CC[CH]CC2)n1 + [H],414.9
C-N,C#Cc1cc2cccc(C)c2c([C]=O)n1 + [NH]C1CCCCC1,413.9
C-H,C#Cc1cc2cccc(C)c2c(C(=O)NC2C[CH]CCC2)n1 + [H],412.0
C-C,C#Cc1cc2ccc[c]c2c(C(=O)NC2CCCCC2)n1 + [CH3],407.7
C-H,C#Cc1cc2cccc(C)c2c(C(=O)N[C]2CCCCC2)n1 + [H],392.4
C-C,C#Cc1cc2cccc(C)c2[c]n1 + O=[C]NC1CCCCC1,377.3
C-H,C#Cc1cc2cccc([CH2])c2c(C(=O)NC2CCCCC2)n1 + [H],373.9

## COc1ccc(C(CO)CO)cc1

bond,radicals formed,bond dissociation enthalpy (kJ/mol)
C-H,COc1[c]cc(C(CO)CO)cc1 + [H],471.3
C-H,COc1c[c]c(C(CO)CO)cc1 + [H],467.7
O-H,COc1ccc(C(C[O])CO)cc1 + [H],441.6
C-C,COc1cc[c]cc1 + OC[CH]CO,434.9
C-O,C[O] + OCC(CO)c1cc[c]cc1,425.9
C-H,[CH2]Oc1ccc(C(CO)CO)cc1 + [H],407.7
C-O,[CH2]C(CO)c1ccc(OC)cc1 + [OH],394.6
C-H,COc1ccc(C([CH]O)CO)cc1 + [H],390.4
C-H,COc1ccc([C](CO)CO)cc1 + [H],373.7
C-C,COc1ccc([CH]CO)cc1 + [CH2]O,316.9
C-O,[CH3] + [O]c1ccc(C(CO)CO)cc1,270.4

## O=CN(C[N+](=O)[O-])C[N+](=O)[O-]

bond,radicals formed,bond dissociation enthalpy (kJ/mol)
C-N,[CH]=O + O=[N+]([O-])C[N]C[N+](=O)[O-],414.7
C-H,O=[C]N(C[N+](=O)[O-])C[N+](=O)[O-] + [H],402.3
C-H,O=CN([CH][N+](=O)[O-])C[N+](=O)[O-] + [H],398.4
C-N,O=C[N]C[N+](=O)[O-] + [CH2][N+](=O)[O-],397.9
C-N,[CH2]N(C=O)C[N+](=O)[O-] + O=[N+][O-],226.7

## FC(F)(F)c1cccc(S)c1

bond,radicals formed,bond dissociation enthalpy (kJ/mol)
C-F,[F] + F[C](F)c1cccc(S)c1,498.2
C-H,FC(F)(F)c1[c]ccc(S)c1 + [H],480.8
C-H,FC(F)(F)c1[c]c(S)ccc1 + [H],477.9
C-H,FC(F)(F)c1c[c]cc(S)c1 + [H],474.2
C-H,FC(F)(F)c1cc[c]c(S)c1 + [H],474.0
C-C,F[C](F)F + Sc1c[c]ccc1,460.3
C-S,FC(F)(F)c1c[c]ccc1 + [SH],367.5
S-H,FC(F)(F)c1cccc([S])c1 + [H],340.7